Geometry and vibrations (computed, gas phase, Å, at the energy minimum):

CC(C)[C@H]1CSC[C@H](C=O)CC[C@H]1OC(F)(F)F, C12H19F3O2S

Vibrational wavenumbers, cm⁻¹: 42, 44, 50, 69, 78, 99, 117, 132, 160, 191, 202, 220, 226, 237, 249, 273, 290, 298, 313, 344, 373, 405, 437, 448, 454, 527, 556, 584, 628, 634, 674, 700, 732, 772, 808, 820, 842, 854, 873, 885, 929, 939, 952, 974, 984, 1001, 1030, 1048, 1068, 1088, 1122, 1140, 1159, 1179, 1181, 1192, 1207, 1213, 1252, 1264, 1270, 1279, 1298, 1310, 1322, 1336, 1346, 1368, 1372, 1387, 1397, 1405, 1409, 1415, 1427, 1430, 1443, 1474, 1476, 1492, 1496, 1501, 1505, 1514, 1520, 1777, 2913, 3014, 3025, 3026, 3030, 3041, 3049, 3052, 3061, 3068, 3070, 3071, 3101, 3108, 3112, 3112, 3120, 3124, 3142
Zero-point energy: 800.1 kJ/mol
Entropy at 298.15 K (vibrations below 60 cm^-1 counted as 60): 584.4 J/(mol K)
Rotational constants (GHz): 0.428, 0.329, 0.222

37
C12H19F3O2S
H -1.00 3.81 0.02
H 0.80 2.54 0.14
H 0.24 -0.49 -2.39
C -0.93 -0.42 -0.60
H -2.22 2.22 2.45
C -1.78 -1.91 1.03
F -1.47 -2.46 2.20
H 2.42 -3.31 0.84
H -1.98 -0.49 -0.89
O -0.81 -1.05 0.71
C 2.94 -0.25 -0.72
H -0.77 -1.90 -2.14
H 3.52 -0.61 -1.57
C -1.69 1.79 0.40
H -0.77 1.44 -1.49
H -2.21 3.25 -1.13
C 1.08 -2.03 -1.13
H -0.51 2.41 2.12
F -2.98 -1.33 1.15
C -1.38 1.79 1.90
H 1.62 -2.40 -2.00
H -1.20 0.79 2.29
H -2.68 3.71 0.51
C -0.63 1.07 -0.47
C -0.10 -1.20 -1.64
S 2.05 1.21 -1.33
C 2.96 -2.48 0.37
F -1.92 -2.89 0.13
H 0.67 -2.91 -0.62
C 0.79 1.47 -0.06
H 1.52 -1.02 0.71
O 4.17 -2.50 0.29
C -1.91 3.22 -0.08
H -2.64 1.25 0.26
H 1.09 0.98 0.86
H 3.65 0.06 0.04
C 2.08 -1.37 -0.17

CC(C)[C@H]1CSC[C@H](C=O)CC[C@@H]1OC(F)(F)F, C12H19F3O2S

Vibrational wavenumbers, cm⁻¹: 32, 45, 58, 75, 76, 100, 115, 142, 150, 168, 210, 213, 225, 236, 243, 267, 278, 312, 332, 361, 376, 388, 428, 465, 490, 504, 535, 571, 623, 636, 649, 680, 713, 760, 782, 809, 827, 857, 880, 890, 927, 932, 969, 976, 988, 1030, 1033, 1040, 1074, 1086, 1111, 1137, 1146, 1165, 1178, 1200, 1212, 1218, 1230, 1250, 1268, 1290, 1296, 1317, 1328, 1331, 1341, 1351, 1372, 1377, 1385, 1395, 1408, 1413, 1423, 1428, 1431, 1464, 1469, 1493, 1495, 1500, 1509, 1515, 1516, 1782, 2906, 2975, 3025, 3031, 3035, 3037, 3046, 3059, 3066, 3072, 3089, 3097, 3098, 3102, 3110, 3112, 3114, 3122, 3139
Zero-point energy: 798.7 kJ/mol
Entropy at 298.15 K (vibrations below 60 cm^-1 counted as 60): 586.3 J/(mol K)
Rotational constants (GHz): 0.475, 0.279, 0.199

37
C12H19F3O2S
H 0.20 2.18 -0.54
H -3.00 -1.92 -1.99
C -0.92 -3.36 -0.91
C -2.13 -1.32 -1.73
H 0.35 -1.69 0.67
H 0.73 -1.51 -1.92
F -2.51 1.50 2.34
H 0.39 0.19 -1.71
C 2.72 1.29 -1.09
H -0.23 -3.36 -1.75
F -3.51 0.07 1.10
H 2.46 3.26 -0.42
C 0.79 2.20 0.38
H -2.50 -0.31 -1.50
H 1.24 0.42 1.58
H 0.00 1.45 2.23
C -1.39 -1.95 -0.56
H -2.09 -2.04 0.27
H 2.22 1.52 -2.03
H 0.54 3.13 0.88
C 3.18 2.20 1.20
H 3.79 1.40 -1.26
H -0.42 -3.83 -0.06
H -1.78 -3.98 -1.19
C -0.71 0.13 0.74
C -2.63 0.19 2.11
C 2.27 2.27 -0.01
C 0.73 -0.71 -1.19
C -0.22 -1.08 -0.04
O 2.83 2.41 2.33
H -1.50 -1.25 -2.62
O -1.47 -0.41 1.86
S 2.48 -0.47 -0.74
H 4.25 1.98 0.97
C 0.38 1.04 1.31
H -1.39 0.72 0.12
F -3.17 -0.37 3.18